Conformers (calculated, isolated molecules, atoms numbered as in the SMILES, hydrogens last, from a machine-learned potential, ±0.4 kJ/mol)

CC(=O)NCOc1c(Cl)coc1CO:

conformer: shape, relative energy (kJ/mol)
- 1: C1-C2-N4-C5 -175°; C2-N4-C5-O6 80°; N4-C5-O6-C7 -160°; C5-O6-C7-C8 -87°; O11-C12-C13-O14 100°; hydrogen bond O14-H···O3 1.90 Å, 0.00
- 2: C1-C2-N4-C5 -174°; C2-N4-C5-O6 76°; N4-C5-O6-C7 -162°; C5-O6-C7-C8 -85°; O11-C12-C13-O14 -153°; hydrogen bond O14-H···O3 1.90 Å, 8.63
- 3: C1-C2-N4-C5 176°; C2-N4-C5-O6 -76°; N4-C5-O6-C7 163°; C5-O6-C7-C8 89°; O11-C12-C13-O14 148°; hydrogen bond O14-H···O3 1.91 Å, 9.02
- 4: C1-C2-N4-C5 168°; C2-N4-C5-O6 -96°; N4-C5-O6-C7 60°; C5-O6-C7-C8 78°; O11-C12-C13-O14 -170°, 9.37
- 5: C1-C2-N4-C5 -176°; C2-N4-C5-O6 75°; N4-C5-O6-C7 -162°; C5-O6-C7-C8 -84°; O11-C12-C13-O14 -152°; hydrogen bond O14-H···O3 1.92 Å, 9.38

C=C[C@@H]1CC[C@@H](c2cccs2)C1=O:

- 1: C1-C2-C3-C4 -11°; C5-C6-C7-C8 -144°, 0.00
- 2: C1-C2-C3-C4 -123°; C5-C6-C7-C8 -148°, 2.57
- 3: C1-C2-C3-C4 128°; C5-C6-C7-C8 145°, 5.49
- 4: C1-C2-C3-C4 126°; C5-C6-C7-C8 -141°, 6.34
- 5: C1-C2-C3-C4 123°; C5-C6-C7-C8 108°, 7.36